**Computed binding of pairs of molecules (gas phase, best geometry found, against the relaxed molecules far apart, from a machine-learned potential, ±0.4 kJ/mol)**

pair                                           energy gained on contact (kJ/mol)
naphthalene, c1ccc2ccccc2c1 with fluorine, FF  6.3
S=CCS with acetamide, CC(N)=O                  28.6